Conformers (computed, isolated molecules, atoms numbered as in the SMILES, hydrogens last, from a machine-learned potential, ±0.004 eV)

O/N=C\c1nccnc1Cl

conformer: shape | energy above the lowest (eV)
1: H11-O1-N2-C3 0°; N2-C3-C4-N5 0°; hydrogen bond O1-H···N5 1.75 Å | 0.000
2: H11-O1-N2-C3 -179°; N2-C3-C4-N5 -119° | 0.106
3: H11-O1-N2-C3 179°; N2-C3-C4-N5 61° | 0.139

CC(=O)c1cccc(S)c1F

1: C1-C2-C4-C5 175°; C7-C8-S9-H18 -179° | 0.000
2: C1-C2-C4-C5 180°; C7-C8-S9-H18 0° | 0.025
3: C1-C2-C4-C5 -23°; C7-C8-S9-H18 -176° | 0.111

Br/C=C(\c1ccco1)C1CC1

1: C2-C3-C4-C5 11°; C2-C3-C9-C10 -99° | 0.000
2: C2-C3-C4-C5 -173°; C2-C3-C9-C10 32° | 0.027

C=Cc1cccc2ccc(C3CC3)cc12

1: C1-C2-C3-C4 -39°; C9-C10-C11-C12 36° | 0.000
2: C1-C2-C3-C4 39°; C9-C10-C11-C12 -149° | 0.015
3: C1-C2-C3-C4 38°; C9-C10-C11-C12 -81° | 0.034
4: C1-C2-C3-C4 40°; C9-C10-C11-C12 153° | 0.036

CC[C@H]1CCN(S(C)(=O)=O)C(=O)C1

1: C1-C2-C3-C4 177°; C5-N6-S7-C8 131° | 0.000
2: C1-C2-C3-C4 177°; C5-N6-S7-C8 -109° | 0.004
3: C1-C2-C3-C4 -57°; C5-N6-S7-C8 -109° | 0.042
4: C1-C2-C3-C4 179°; C5-N6-S7-C8 -128° | 0.051
5: C1-C2-C3-C4 64°; C5-N6-S7-C8 -133° | 0.069

O=C(Nc1nnon1)Nc1cc(F)c2nc[nH]c2c1OC(F)(F)F

1: O1-C2-N3-C4 -178°; C2-N3-C4-N5 180°; O1-C2-N9-C10 1°; C2-N9-C10-C11 -3°; C18-C19-O20-C21 83°; hydrogen bond N9-H···N8 1.96 Å | 0.000
2: O1-C2-N3-C4 -176°; C2-N3-C4-N5 -3°; O1-C2-N9-C10 3°; C2-N9-C10-C11 -10°; C18-C19-O20-C21 84°; hydrogen bond N9-H···N5 1.96 Å | 0.056
3: O1-C2-N3-C4 179°; C2-N3-C4-N5 -1°; O1-C2-N9-C10 0°; C2-N9-C10-C11 -116°; C18-C19-O20-C21 -85°; hydrogen bond N9-H···N5 2.00 Å | 0.179
4: O1-C2-N3-C4 0°; C2-N3-C4-N5 167°; O1-C2-N9-C10 -1°; C2-N9-C10-C11 -4°; C18-C19-O20-C21 -82° | 0.278